## Enthalpies of isomers, calculated (gas phase, 298.15 K, machine-learned potential, ±0.02 eV)

### C8H13N3O2S

isomer: ΔH relative to the lowest isomer listed (eV)
O=S(=O)(Nc1cc[nH]n1)C1CCCC1: 0.796
Nc1cnsc1OC1(O)CCNCC1: 0.796
NCCNS(=O)(=O)c1cccc(N)c1: 0.410
CNC(=O)c1nccn1[C@H](OC)SC: 0.391
CC(C)(C)c1ccnc(S(N)(=O)=O)n1: 0.388
CC(C)c1nc(N)cc(S(C)(=O)=O)n1: 0.000

### C8H17NO

CC(C)(C)[C@H]1N[C@@H]1CCO: 1.229
CC(C)(C)[C@H]1CC[C@@H](O)N1: 0.122
CN(C)C(=O)CC(C)(C)C: 0.000